**Calculated conformers (gas phase, atoms numbered as in the SMILES, hydrogens last, ±0.4 kJ/mol)**

COC(=O)[C@H](C=O)CB(O)O:

| conformer | shape | ΔE (kJ/mol) |
| --- | --- | --- |
| 1 | C1-O2-C3-O4 4°; O2-C3-C5-C6 -162°; C3-C5-C6-O7 -126°; C3-C5-C8-B9 55°; C5-C8-B9-O10 -107°; hydrogen bond O11-H···O7 2.00 Å | 0.0 |
| 2 | C1-O2-C3-O4 1°; O2-C3-C5-C6 43°; C3-C5-C6-O7 84°; C3-C5-C8-B9 -176°; C5-C8-B9-O10 -9° | 16.2 |
| 3 | C1-O2-C3-O4 0°; O2-C3-C5-C6 42°; C3-C5-C6-O7 89°; C3-C5-C8-B9 -177°; C5-C8-B9-O10 -3° | 25.5 |
| 4 | C1-O2-C3-O4 -1°; O2-C3-C5-C6 66°; C3-C5-C6-O7 150°; C3-C5-C8-B9 64°; C5-C8-B9-O10 -128° | 27.6 |

FC(F)(F)c1ccc([C@H]2N[C@@H]2c2ccco2)cc1:

| conformer | shape | ΔE (kJ/mol) |
| --- | --- | --- |
| 1 | F1-C2-C5-C6 -32°; C7-C8-C9-N10 170°; N10-C11-C12-C13 144° | 0.0 |
| 2 | F1-C2-C5-C6 7°; C7-C8-C9-N10 -11°; N10-C11-C12-C13 143° | 0.1 |
| 3 | F1-C2-C5-C6 31°; C7-C8-C9-N10 -113°; N10-C11-C12-C13 3° | 15.0 |
| 4 | F1-C2-C5-C6 7°; C7-C8-C9-N10 -119°; N10-C11-C12-C13 4° | 15.0 |
| 5 | F1-C2-C5-C6 -29°; C7-C8-C9-N10 49°; N10-C11-C12-C13 135° | 17.5 |

NC/C=C(\O)Cc1ccco1:

| conformer | shape | ΔE (kJ/mol) |
| --- | --- | --- |
| 1 | H12-N1-C2-C3 69°; N1-C2-C3-C4 36°; C3-C4-O5-H17 -12°; C3-C4-C6-C7 2°; C4-C6-C7-C8 -103°; hydrogen bond O5-H···N1 1.84 Å | 0.0 |
| 2 | H12-N1-C2-C3 172°; N1-C2-C3-C4 -37°; C3-C4-O5-H17 12°; C3-C4-C6-C7 4°; C4-C6-C7-C8 -104°; hydrogen bond O5-H···N1 1.84 Å | 0.2 |
| 3 | H12-N1-C2-C3 174°; N1-C2-C3-C4 -38°; C3-C4-O5-H17 13°; C3-C4-C6-C7 5°; C4-C6-C7-C8 -100°; hydrogen bond O5-H···N1 1.85 Å | 0.2 |
| 4 | H12-N1-C2-C3 173°; N1-C2-C3-C4 -36°; C3-C4-O5-H17 12°; C3-C4-C6-C7 -113°; C4-C6-C7-C8 -110°; hydrogen bond O5-H···N1 1.84 Å | 1.9 |
| 5 | H12-N1-C2-C3 70°; N1-C2-C3-C4 35°; C3-C4-O5-H17 -10°; C3-C4-C6-C7 -112°; C4-C6-C7-C8 -63°; hydrogen bond O5-H···N1 1.84 Å | 5.2 |

NCC/C=C/Cl:

| conformer | shape | ΔE (kJ/mol) |
| --- | --- | --- |
| 1 | H7-N1-C2-C3 180°; N1-C2-C3-C4 -66°; C2-C3-C4-C5 113° | 0.0 |
| 2 | H7-N1-C2-C3 62°; N1-C2-C3-C4 64°; C2-C3-C4-C5 -113° | 1.3 |
| 3 | H7-N1-C2-C3 -71°; N1-C2-C3-C4 -63°; C2-C3-C4-C5 -125° | 3.4 |
| 4 | H7-N1-C2-C3 74°; N1-C2-C3-C4 -60°; C2-C3-C4-C5 -112° | 3.7 |
| 5 | H7-N1-C2-C3 66°; N1-C2-C3-C4 -179°; C2-C3-C4-C5 -117° | 3.7 |

14
NCC/C=C/Cl conformer 1, 0.0 kJ/mol
N -1.1558 -1.1099 0.8441
C 0.1985 -0.7193 1.2202
C 0.5468 0.6179 0.5751
C 0.6170 0.5091 -0.9160
C -0.2509 1.1066 -1.7254
Cl -0.1801 0.9573 -3.4462
H -1.4004 -1.9967 1.2625
H -1.2156 -1.2306 -0.1591
H 0.2308 -0.6102 2.3039
H 0.9627 -1.4570 0.9443
H 1.5125 0.9548 0.9573
H -0.2047 1.3539 0.8621
H 1.3987 -0.1079 -1.3448
H -1.0594 1.7320 -1.3781

14
NCC/C=C/Cl conformer 2, 1.3 kJ/mol
N -0.3546 1.8309 0.5431
C -1.2203 0.6620 0.5110
C -0.7472 -0.4892 -0.3865
C 0.5443 -1.0717 0.0906
C 1.6827 -0.9634 -0.5862
Cl 3.1800 -1.6074 -0.0116
H -0.2923 2.2467 -0.3771
H 0.5868 1.5630 0.8016
H -1.3310 0.2952 1.5330
H -2.2095 0.9831 0.1854
H -0.6376 -0.1284 -1.4116
H -1.5145 -1.2674 -0.3949
H 0.5497 -1.5767 1.0499
H 1.7636 -0.4767 -1.5467

14
NCC/C=C/Cl conformer 3, 3.4 kJ/mol
N -0.3348 1.9913 0.1506
C 0.4007 0.9435 0.8553
C 0.7625 -0.1812 -0.1093
C -0.4465 -0.8640 -0.6670
C -0.6318 -2.1751 -0.5672
Cl -2.0301 -2.9742 -1.1976
H 0.2843 2.4939 -0.4722
H -0.6999 2.6696 0.8044
H 1.3155 1.3031 1.3388
H -0.2471 0.5481 1.6381
H 1.4022 -0.9053 0.3975
H 1.3498 0.2443 -0.9291
H -1.1922 -0.2468 -1.1497
H 0.0673 -2.8472 -0.0925

14
NCC/C=C/Cl conformer 4, 3.7 kJ/mol
N -0.7090 0.6862 1.7705
C 0.3087 1.0628 0.7916
C -0.1251 0.6641 -0.6158
C -0.3372 -0.8114 -0.7532
C 0.4475 -1.5832 -1.4972
Cl 0.2174 -3.2904 -1.6419
H -0.6993 -0.3138 1.9219
H -0.5080 1.1108 2.6653
H 1.2923 0.6250 0.9965
H 0.4201 2.1463 0.8279
H -1.0568 1.1836 -0.8454
H 0.6308 0.9945 -1.3300
H -1.1627 -1.2630 -0.2167
H 1.2815 -1.2116 -2.0735

O=C(Cc1cccs1)SCCl:

| conformer | shape | ΔE (kJ/mol) |
| --- | --- | --- |
| 1 | O1-C2-C3-C4 -88°; C2-C3-C4-C5 -109°; O1-C2-S9-C10 5°; C2-S9-C10-Cl11 87° | 0.0 |
| 2 | O1-C2-C3-C4 101°; C2-C3-C4-C5 108°; O1-C2-S9-C10 2°; C2-S9-C10-Cl11 85° | 0.2 |
| 3 | O1-C2-C3-C4 -91°; C2-C3-C4-C5 56°; O1-C2-S9-C10 5°; C2-S9-C10-Cl11 84° | 0.4 |
| 4 | O1-C2-C3-C4 -84°; C2-C3-C4-C5 70°; O1-C2-S9-C10 0°; C2-S9-C10-Cl11 -88° | 0.6 |

18
O=C(Cc1cccs1)SCCl conformer 1, 0.0 kJ/mol
O 0.2662 -1.7649 -1.5974
C 0.8566 -0.9114 -0.9909
C 1.1229 -0.9709 0.5011
C -0.0258 -0.3753 1.2564
C -0.0451 0.8097 1.9389
C -1.3129 1.0943 2.5151
C -2.2304 0.1187 2.2518
S -1.5640 -1.1427 1.3060
S 1.4723 0.5829 -1.7456
C 0.7963 0.3501 -3.3829
Cl -0.8642 0.9651 -3.5507
H 2.0276 -0.4126 0.7416
H 1.2728 -2.0186 0.7589
H 0.8196 1.4512 2.0223
H -1.5315 1.9773 3.0947
H -3.2603 0.0725 2.5626
H 0.7758 -0.7133 -3.5981
H 1.4242 0.8879 -4.0839

18
O=C(Cc1cccs1)SCCl conformer 2, 0.2 kJ/mol
O -1.0004 -2.1845 0.5907
C -1.1045 -1.0648 0.1664
C -1.0843 0.1753 1.0420
C 0.2594 0.8354 1.0029
C 0.5966 2.0074 0.3848
C 1.9785 2.3183 0.5053
C 2.6623 1.3710 1.2106
S 1.6357 0.1030 1.7292
S -1.2523 -0.6888 -1.5731
C -1.2354 -2.3608 -2.2013
Cl -2.8373 -3.1356 -2.2029
H -1.8335 0.8833 0.6884
H -1.3476 -0.1455 2.0487
H -0.1217 2.6213 -0.1379
H 2.4403 3.2000 0.0900
H 3.7099 1.3516 1.4569
H -0.8828 -2.3266 -3.2255
H -0.5829 -2.9599 -1.5753

18
O=C(Cc1cccs1)SCCl conformer 3, 0.4 kJ/mol
O -1.1504 1.7689 -0.8586
C -0.5572 1.4501 0.1383
C 0.9496 1.3177 0.2125
C 1.3377 -0.0942 -0.1221
C 1.0309 -0.8000 -1.2530
C 1.5435 -2.1250 -1.2265
C 2.2252 -2.3996 -0.0748
S 2.2407 -1.0526 0.9789
S -1.3704 1.0288 1.6691
C -3.0596 1.0950 1.0903
Cl -3.5978 -0.4164 0.3215
H 1.3723 2.0184 -0.5064
H 1.2990 1.5837 1.2101
H 0.4509 -0.3843 -2.0636
H 1.4100 -2.8412 -2.0220
H 2.7157 -3.3151 0.2078
H -3.6981 1.2804 1.9468
H -3.1422 1.8855 0.3517

18
O=C(Cc1cccs1)SCCl conformer 4, 0.6 kJ/mol
O -0.1529 1.8835 0.9565
C 0.5341 0.8969 0.9755
C 1.4118 0.4641 -0.1843
C 0.5944 -0.3047 -1.1802
C -0.3863 0.1748 -2.0047
C -0.9918 -0.8450 -2.7867
C -0.4616 -2.0792 -2.5371
S 0.7700 -2.0040 -1.3536
S 0.5819 -0.2415 2.3454
C -0.5850 0.5809 3.4195
Cl 0.1664 1.7930 4.4835
H 1.8082 1.3705 -0.6395
H 2.2440 -0.1374 0.1800
H -0.6646 1.2174 -2.0376
H -1.7805 -0.6716 -3.5017
H -0.7242 -3.0210 -2.9874
H -1.3163 1.0936 2.8033
H -1.0477 -0.1704 4.0491

CO[C@](O)(C[Si](C)(C)C)OC(C)=O:

| conformer | shape | ΔE (kJ/mol) |
| --- | --- | --- |
| 1 | C1-O2-C3-O4 -48°; O2-C3-O4-H17 175°; O2-C3-C5-Si6 -56°; C3-C5-Si6-C7 62°; O2-C3-O10-C11 -170°; hydrogen bond O4-H···O13 1.95 Å | 0.0 |
| 2 | C1-O2-C3-O4 178°; O2-C3-O4-H17 55°; O2-C3-C5-Si6 166°; C3-C5-Si6-C7 44°; O2-C3-O10-C11 -70°; hydrogen bond O4-H···O13 1.96 Å | 6.0 |
| 3 | C1-O2-C3-O4 58°; O2-C3-O4-H17 59°; O2-C3-C5-Si6 177°; C3-C5-Si6-C7 41°; O2-C3-O10-C11 -72°; hydrogen bond O4-H···O13 1.89 Å | 6.0 |
| 4 | C1-O2-C3-O4 -176°; O2-C3-O4-H17 57°; O2-C3-C5-Si6 59°; C3-C5-Si6-C7 -179°; O2-C3-O10-C11 -68°; hydrogen bond O4-H···O13 1.94 Å | 7.5 |
| 5 | C1-O2-C3-O4 -54°; O2-C3-O4-H17 83°; O2-C3-C5-Si6 61°; C3-C5-Si6-C7 54°; O2-C3-O10-C11 -95°; hydrogen bond O4-H···O13 1.76 Å | 10.4 |